A distorted molecule: calculated positions (Å) and forces (eV/Å, ±0.009); atoms in the order of the SMILES, hydrogens last

CC(=O)NCO/C=C/Oc1ccccc1

Energy above the relaxed shape: 1.27 eV

atom x y z Fx Fy Fz
C1 -0.45 1.36 3.01 -2.03 2.67 -4.11
C2 -1.35 0.44 2.09 0.79 4.70 2.83
O3 -1.07 -0.70 2.03 -0.23 -2.82 -1.18
N4 -2.43 1.12 1.58 -0.78 -1.90 -1.70
C5 -3.30 0.48 0.58 0.30 -0.93 1.37
O6 -3.18 1.02 -0.70 -2.30 1.00 1.27
C7 -2.08 0.82 -1.37 3.44 -3.05 -0.86
C8 -1.14 -0.18 -1.16 -2.69 2.69 0.83
O9 -0.16 -0.23 -2.09 0.00 -0.76 -0.25
C10 1.04 -0.65 -1.65 1.61 0.10 0.34
C11 2.01 -0.92 -2.62 -0.30 -0.75 -2.96
C12 3.30 -1.29 -2.39 0.48 0.72 3.61
C13 3.79 -1.29 -1.06 -2.71 0.19 0.78
C14 2.83 -1.02 -0.05 -0.71 -0.14 0.30
C15 1.44 -0.72 -0.33 2.05 -0.33 -0.56
H16 0.41 1.66 2.36 -0.53 -0.15 0.69
H17 -1.00 2.29 3.34 0.72 -1.06 -0.34
H18 -0.14 0.82 3.80 1.12 -1.88 2.69
H19 -2.57 2.10 1.60 0.62 0.59 0.55
H20 -4.34 0.57 0.90 0.15 0.21 -0.40
H21 -3.02 -0.59 0.59 -0.15 0.23 -0.11
H22 -2.04 1.35 -2.29 0.07 0.56 -0.47
H23 -1.14 -0.74 -0.21 0.45 -0.14 -0.89
H24 1.75 -0.99 -3.69 -0.42 0.49 0.86
H25 4.03 -1.48 -3.10 0.63 -0.40 -1.78
H26 4.75 -1.60 -0.72 0.76 -0.03 -0.25
H27 3.07 -1.07 1.04 0.07 0.05 -1.08
H28 0.76 -0.55 0.46 -0.42 0.16 0.84